Enthalpies of homolysis of C[Si](C)(C)N(C(=O)O)c1ccc(C(F)(F)F)cc1 (computed, isolated molecules, 298.15 K, ±3 kJ/mol):

bond,radicals formed,enthalpy of homolysis (kJ/mol)
C-N,C[Si](C)(C)[N]c1ccc(C(F)(F)F)cc1 + O=[C]O,390
C-Si,[CH3] + C[Si](C)N(C(=O)O)c1ccc(C(F)(F)F)cc1,395
C-H,[CH2][Si](C)(C)N(C(=O)O)c1ccc(C(F)(F)F)cc1 + [H],425
N-Si,C[Si](C)C + O=C(O)[N]c1ccc(C(F)(F)F)cc1,440
O-H,C[Si](C)(C)N(C([O])=O)c1ccc(C(F)(F)F)cc1 + [H],446
C-N,C[Si](C)(C)[N]C(=O)O + FC(F)(F)c1cc[c]cc1,450
C-O,C[Si](C)(C)N([C]=O)c1ccc(C(F)(F)F)cc1 + [OH],454
C-C,C[Si](C)(C)N(C(=O)O)c1cc[c]cc1 + F[C](F)F,463
C-H,C[Si](C)(C)N(C(=O)O)c1c[c]c(C(F)(F)F)cc1 + [H],478
C-H,C[Si](C)(C)N(C(=O)O)c1[c]cc(C(F)(F)F)cc1 + [H],479
C-F,C[Si](C)(C)N(C(=O)O)c1ccc([C](F)F)cc1 + [F],499